Conformers (computed, isolated molecules, atoms numbered as in the SMILES, hydrogens last, from a machine-learned potential, ±0.1 kcal/mol):

CN(/C=C\[SiH3])Cc1ccc(C(F)(F)F)cc1

conformer: shape | ΔE (kcal/mol)
- 1: C1-N2-C3-C4 5°; C1-N2-C6-C7 64°; N2-C6-C7-C8 38°; C9-C10-C11-F12 159° | 0.00
- 2: C1-N2-C3-C4 -5°; C1-N2-C6-C7 -63°; N2-C6-C7-C8 138°; C9-C10-C11-F12 92° | 0.03
- 3: C1-N2-C3-C4 -11°; C1-N2-C6-C7 69°; N2-C6-C7-C8 34°; C9-C10-C11-F12 -16° | 0.42
- 4: C1-N2-C3-C4 -166°; C1-N2-C6-C7 90°; N2-C6-C7-C8 174°; C9-C10-C11-F12 82° | 0.75

CN(/C=C/[Si](C)(C)C)CC(C)(C)C

- 1: C1-N2-C3-C4 3°; C3-C4-Si5-C6 119°; C1-N2-C9-C10 -88°; N2-C9-C10-C11 -61° | 0.00
- 2: C1-N2-C3-C4 162°; C3-C4-Si5-C6 1°; C1-N2-C9-C10 105°; N2-C9-C10-C11 62° | 1.02

CN(/C=C/[Si](C)(C)C)CC1CCC1

- 1: C1-N2-C3-C4 7°; C3-C4-Si5-C6 -117°; C1-N2-C9-C10 68°; N2-C9-C10-C11 173° | 0.00
- 2: C1-N2-C3-C4 6°; C3-C4-Si5-C6 1°; C1-N2-C9-C10 72°; N2-C9-C10-C11 -74° | 0.37
- 3: C1-N2-C3-C4 -160°; C3-C4-Si5-C6 -2°; C1-N2-C9-C10 77°; N2-C9-C10-C11 179° | 1.05
- 4: C1-N2-C3-C4 -3°; C3-C4-Si5-C6 120°; C1-N2-C9-C10 88°; N2-C9-C10-C11 -52° | 1.11